Conformers (computed, gas phase, atoms numbered as in the SMILES, hydrogens last, from a machine-learned potential, ±0.004 eV):

Cc1ccc([C@@H]2C[C@@H]2c2ccc(Cl)cc2)cc1:

conformer	shape	energy above the lowest (eV)
1	C4-C5-C6-C7 138°; C7-C8-C9-C10 164°	0.000
2	C4-C5-C6-C7 15°; C7-C8-C9-C10 43°	0.006
3	C4-C5-C6-C7 20°; C7-C8-C9-C10 45°	0.006
4	C4-C5-C6-C7 164°; C7-C8-C9-C10 -157°	0.028

Cc1ccc([C@@H]2C[C@H]2c2ccc(F)cc2)cc1:

conformer	shape	energy above the lowest (eV)
1	C4-C5-C6-C7 31°; C7-C8-C9-C10 -152°	0.000
2	C4-C5-C6-C7 125°; C7-C8-C9-C10 125°	0.068

Cc1ccc([C@@H]2C[C@@H]2c2ccc(N)cc2)cc1:

conformer	shape	energy above the lowest (eV)
1	C4-C5-C6-C7 23°; C7-C8-C9-C10 42°; C11-C12-N13-H29 -156°	0.000
2	C4-C5-C6-C7 137°; C7-C8-C9-C10 160°; C11-C12-N13-H29 -154°	0.011
3	C4-C5-C6-C7 136°; C7-C8-C9-C10 162°; C11-C12-N13-H29 28°	0.012
4	C4-C5-C6-C7 161°; C7-C8-C9-C10 -156°; C11-C12-N13-H29 156°	0.031
5	C4-C5-C6-C7 164°; C7-C8-C9-C10 -156°; C11-C12-N13-H29 -156°	0.033

Cl[C@@H]1C[C@@H]1C1CC1:

conformer	shape	energy above the lowest (eV)
1	C3-C4-C5-C6 113°	0.000
2	C3-C4-C5-C6 68°	0.004
3	C3-C4-C5-C6 -47°	0.105

Cl[C@@H]1C[C@@H]1[C@H]1CO1:

conformer	shape	energy above the lowest (eV)
1	C3-C4-C5-C6 120°	0.000
2	C3-C4-C5-C6 -1°	0.026
3	C3-C4-C5-C6 -109°	0.102

Cl[C@@H]1C[C@H]1[C@H]1CO1:

conformer	shape	energy above the lowest (eV)
1	C3-C4-C5-C6 -46°	0.000
2	C3-C4-C5-C6 -171°	0.065
3	C3-C4-C5-C6 62°	0.096